Enthalpies of isomers (calculated, gas phase, 298.15 K)

**C9H17O2PS (±1 kJ/mol)**

| isomer | ΔH relative to the lowest isomer listed (kJ/mol) |
| --- | --- |
| CCO[C@H]1[C@H]2C[C@H](P(C)C)S[C@@]12O | 0 |
| CCO[C@H]1[C@H]2C[C@@H](P(C)C)S[C@@]12O | 1 |

**C6H9N3O3 (±2 kJ/mol)**

| isomer | ΔH relative to the lowest isomer listed (kJ/mol) |
| --- | --- |
| CC(=O)OCNC(=O)CC=[N+]=[N-] | 202 |
| CO/C(C[N+](=O)[O-])=N/CCC#N | 450 |
| C=C[C@H](N/C=C\[N+](=O)[O-])C(N)=O | 408 |
| CC(=O)C[C@H](O)CC(=O)N=[N+]=[N-] | 234 |
| C#C[C@H](C[N+](=O)[O-])C(=O)NCN | 490 |
| CC(=O)N[C@](N)(C#N)CC(=O)O | 34 |
| CC(=O)OC[C@H](C)C(=O)N=[N+]=[N-] | 204 |
| CC(=O)NC[C@](N)(C#N)C(=O)O | 37 |
| CC(=O)OCNC(=O)NCC#N | 42 |
| CC(=O)N[C@](O)(C#N)CC(N)=O | 17 |
| CC(=O)NC[C@](O)(C#N)C(N)=O | 26 |
| CC(=O)N/C=N\C(=O)CC(N)=O | 0 |

**C8H14O2 (±0.8 kJ/mol)**

| isomer | ΔH relative to the lowest isomer listed (kJ/mol) |
| --- | --- |
| CO[C@H]1CCC[C@H]1C(C)=O | 3 |
| CO[C@H]1CCC[C@@H]1C(C)=O | 0 |

**C8H15NO2 (±0.9 kJ/mol)**

| isomer | ΔH relative to the lowest isomer listed (kJ/mol) |
| --- | --- |
| CC(=O)C/C=C\[C@H](O)N(C)C | 0 |
| CC(=O)C/C=C/[C@H](O)N(C)C | 2 |

**C10H15NO4 (±3 kJ/mol)**

| isomer | ΔH relative to the lowest isomer listed (kJ/mol) |
| --- | --- |
| C=C[C@H](OC/C=C\NC(C)=O)C(=O)OC | 190 |
| CC(=O)O[C@H]1C[C@@H](C=O)CC[C@@H]1C(N)=O | 0 |

**C13H18N6O3S (±4 kJ/mol)**

| isomer | ΔH relative to the lowest isomer listed (kJ/mol) |
| --- | --- |
| CNCC(C)(C)c1snc2cc([N+](=O)[O-])cc(NN/C=N\O)c12 | 122 |
| CN(c1ccc[nH]1)[C@]12CCC[C@@]1(S(=O)(=O)c1nnon1)CNC2 | 0 |

**C14H16O (±1 kJ/mol)**

| isomer | ΔH relative to the lowest isomer listed (kJ/mol) |
| --- | --- |
| C=C/C=C\[C@H](Cc1ccccc1)OC=C | 2 |
| C=C/C=C/[C@H](Cc1ccccc1)OC=C | 0 |

**C7H10O (±1.5 kJ/mol)**

| isomer | ΔH relative to the lowest isomer listed (kJ/mol) |
| --- | --- |
| C#CCCCCC=O | 138 |
| CC#CCCC(C)=O | 93 |
| C#CC[C@H](C)CC=O | 130 |
| C#CC[C@H](C=O)CC | 136 |
| CC#C[C@H](C)CC=O | 120 |
| CCCc1ccco1 | 0 |
| C#CCCCC(C)=O | 106 |
| C#CCCC[C@H]1CO1 | 232 |